Calculated enthalpies of isomers (gas phase, 298.15 K):

C10H15N5O3 (±3 kJ/mol):

isomer	enthalpy above the lowest of these (kJ/mol)
COC(=O)N1C[C@H](CCO)c2cnnc(NN)c21	115.4
NC(=O)N(C(=O)c1c[nH]nn1)[C@H]1CCCCCO1	0.0
NCCCc1ncnn1/C=C/C(=O)CC(=O)NO	155.0
CO[C@H]1N(C)C[C@]1(NC(C)=O)Oc1nccnn1	192.1
NC(=O)[C@H]1C[C@H]2CC[C@@H](Oc3ncon3)[C@@]2(N)N1	25.4
O=C([C@H]1NC[C@H]2CCO[C@]21CCO)n1cnnn1	149.5
ON[C@]1(/N=N/c2ccon2)C[C@H]2CCN[C@H]2CO1	432.2
CCN1[C@H]2N[C@H]2C[C@]1(C(=O)O)N(C)c1nnco1	140.0

C17H22 (±3 kJ/mol):

isomer	enthalpy above the lowest of these (kJ/mol)
C=C[C@@H](C[C@@H](C=C)C1CCC1)c1ccccc1	246.6
C(=C/[C@H]1C[C@H]2CCCCC[C@H]21)/c1ccccc1	166.7
C=C[C@H](Cc1ccccc1)C[C@@H](C=C)C(=C)C	219.7
Cc1ccc(/C=C/C=C/C=C/C(C)(C)C)cc1	146.4
CC(C)c1ccc2cccc(C(C)(C)C)c2c1	17.5
CC(C)c1cccc2ccc(C(C)(C)C)cc12	0.0
C=C[C@H](Cc1ccccc1)C[C@@H](C=C)C1CC1	259.3
C=C[C@H](C[C@@H](C=C)c1ccc(C)cc1)C(=C)C	213.3

C14H20BrN3O3S (±1.3 kJ/mol):

isomer	enthalpy above the lowest of these (kJ/mol)
COC(=O)[C@H]1CCCC[C@@](Br)(COc2cc(N)c(S)nn2)C1	4.3
COC(=O)[C@H]1CCCC[C@](Br)(COc2cc(N)c(S)nn2)C1	0.0

C11H9FO (±1 kJ/mol):

isomer	enthalpy above the lowest of these (kJ/mol)
C=C/C=C/C(=O)c1ccc(F)cc1	0.0
C=C/C=C\C(=O)c1ccc(F)cc1	7.4